Relaxed molecules: calculated positions (Å); atoms in the order of the SMILES, hydrogens last

C#CCC(=O)[C@H](O)F

Double bond: C4=O5
Triple bond: C1#C2

Angles: C1–C2–C3 178°, C2–C3–C4 112°, C3–C4–O5 123°, C3–C4–C6 118°, O5–C4–C6 119°, C4–C6–O7 111°, C4–C6–F8 104°, O7–C6–F8 111°

C6 [C@H]: H12, O7, F8 anticlockwise seen from C4

atom x y z
C1 1.985 1.571 -0.956
C2 1.508 0.897 -0.079
C3 0.884 0.092 0.967
C4 -0.592 -0.110 0.707
O5 -1.444 0.118 1.531
C6 -1.005 -0.722 -0.639
O7 -2.352 -0.750 -0.774
F8 -0.469 -2.011 -0.593
H9 2.421 2.163 -1.722
H10 1.350 -0.896 0.996
H11 0.994 0.558 1.943
H12 -0.551 -0.232 -1.497
H13 -2.727 -0.679 0.115

Cc1ccc([C@H]2CC[C@H](CN)C2)cc1

Aromatic bonds: C2:C3, C2:C14, C3:C4, C4:C5, C5:C13, C13:C14

Angles: C1–C2–C3 121°, C1–C2–C14 121°, C3–C2–C14 118°, C2–C3–C4 121°, C3–C4–C5 121°, C4–C5–C6 121°, C4–C5–C13 118°, C6–C5–C13 121°, C5–C6–C7 114°, C5–C6–C12 115°, C7–C6–C12 104°, C6–C7–C8 104°, C7–C8–C9 103°, C8–C9–C10 115°, C8–C9–C12 104°, C10–C9–C12 113°, C9–C10–N11 111°, C6–C12–C9 107°, C5–C13–C14 121°, C2–C14–C13 121°

C9 [C@H]: H25, C10, C12 anticlockwise seen from C8

atom x y z
C1 -3.071 0.939 -4.224
C2 -2.122 0.879 -3.061
C3 -2.134 -0.201 -2.177
C4 -1.269 -0.248 -1.091
C5 -0.358 0.782 -0.851
C6 0.574 0.730 0.330
C7 -0.150 0.801 1.689
C8 0.786 0.075 2.648
C9 1.233 -1.135 1.827
C10 2.460 -1.845 2.361
N11 2.197 -2.425 3.677
C12 1.436 -0.561 0.416
C13 -0.345 1.857 -1.736
C14 -1.213 1.906 -2.823
H15 -3.497 -0.040 -4.432
H16 -3.894 1.625 -4.022
H17 -2.567 1.289 -5.125
H18 -2.826 -1.017 -2.344
H19 -1.299 -1.103 -0.426
H20 1.244 1.589 0.259
H21 -0.379 1.825 1.979
H22 -1.096 0.258 1.625
H23 1.655 0.704 2.874
H24 0.309 -0.196 3.588
H25 0.408 -1.854 1.814
H26 3.299 -1.135 2.356
H27 2.728 -2.660 1.685
H28 2.990 -2.970 3.988
H29 2.066 -1.692 4.361
H30 2.489 -0.314 0.262
H31 1.162 -1.279 -0.356
H32 0.357 2.666 -1.576
H33 -1.176 2.751 -3.498